## Conformers (computed, isolated molecules, atoms numbered as in the SMILES, hydrogens last, machine-learned potential, ±0.1 kcal/mol)

### C=C[C@](N)(C#N)CCc1ccccc1

conformer: shape | energy above the lowest (kcal/mol)
1: C1-C2-C3-N4 121°; C2-C3-N4-H18 -62°; C2-C3-C7-C8 166°; C3-C7-C8-C9 61°; C7-C8-C9-C10 70° | 0.00
2: C1-C2-C3-N4 114°; C2-C3-N4-H18 -177°; C2-C3-C7-C8 77°; C3-C7-C8-C9 -60°; C7-C8-C9-C10 114° | 0.67
3: C1-C2-C3-N4 -12°; C2-C3-N4-H18 -60°; C2-C3-C7-C8 178°; C3-C7-C8-C9 -175°; C7-C8-C9-C10 95° | 1.15
4: C1-C2-C3-N4 -18°; C2-C3-N4-H18 -58°; C2-C3-C7-C8 76°; C3-C7-C8-C9 -62°; C7-C8-C9-C10 112° | 1.61
5: C1-C2-C3-N4 -11°; C2-C3-N4-H18 -69°; C2-C3-C7-C8 -71°; C3-C7-C8-C9 -87°; C7-C8-C9-C10 -63° | 2.71

### CC(C)(CS(C)(=O)=O)S(C)(=O)=O

1: C1-C2-C4-S5 64°; C2-C4-S5-C6 180°; C1-C2-S9-C10 -61° | 0.00
2: C1-C2-C4-S5 -81°; C2-C4-S5-C6 167°; C1-C2-S9-C10 169° | 0.37
3: C1-C2-C4-S5 -52°; C2-C4-S5-C6 90°; C1-C2-S9-C10 66° | 0.77
4: C1-C2-C4-S5 50°; C2-C4-S5-C6 82°; C1-C2-S9-C10 73° | 1.48
5: C1-C2-C4-S5 85°; C2-C4-S5-C6 -60°; C1-C2-S9-C10 -171° | 2.89

### C=C(C)CC(OC)OC

1: C1-C2-C4-C5 128°; C2-C4-C5-O6 -176°; C4-C5-O6-C7 -173°; C4-C5-O8-C9 -58° | 0.00
2: C1-C2-C4-C5 -93°; C2-C4-C5-O6 168°; C4-C5-O6-C7 60°; C4-C5-O8-C9 171° | 0.50
3: C1-C2-C4-C5 92°; C2-C4-C5-O6 -174°; C4-C5-O6-C7 85°; C4-C5-O8-C9 -173° | 1.57
4: C1-C2-C4-C5 -89°; C2-C4-C5-O6 -60°; C4-C5-O6-C7 117°; C4-C5-O8-C9 -176° | 1.87
5: C1-C2-C4-C5 -121°; C2-C4-C5-O6 42°; C4-C5-O6-C7 73°; C4-C5-O8-C9 -173° | 2.03

### CP(C)c1cncnc1C(C)(C)C

1: C1-P2-C4-C5 -52°; N8-C9-C10-C11 -119° | 0.00
2: C1-P2-C4-C5 57°; N8-C9-C10-C11 -121° | 0.02

### COC(=O)c1cc(Cc2ccccc2)n[nH]1

1: C1-O2-C3-O4 0°; O2-C3-C5-C6 0°; C6-C7-C8-C9 -69°; C7-C8-C9-C10 125° | 0.00
2: C1-O2-C3-O4 0°; O2-C3-C5-C6 0°; C6-C7-C8-C9 -71°; C7-C8-C9-C10 121° | 0.01
3: C1-O2-C3-O4 0°; O2-C3-C5-C6 1°; C6-C7-C8-C9 -68°; C7-C8-C9-C10 120° | 0.01
4: C1-O2-C3-O4 0°; O2-C3-C5-C6 -1°; C6-C7-C8-C9 -60°; C7-C8-C9-C10 108° | 0.05
5: C1-O2-C3-O4 0°; O2-C3-C5-C6 1°; C6-C7-C8-C9 -29°; C7-C8-C9-C10 101° | 0.13

### O[C@H](c1nc2cnccc2o1)[C@H]1CC[C@@H]2C[C@H]2C1

1: H19-O1-C2-C3 -2°; O1-C2-C3-N4 -3°; O1-C2-C12-C13 71°; C2 on C12 equatorial; C16 on C15 equatorial; C16 on C17 equatorial; hydrogen bond O1-H···N4 2.11 Å | 0.00
2: H19-O1-C2-C3 -179°; O1-C2-C3-N4 152°; O1-C2-C12-C13 64°; C2 on C12 equatorial; C16 on C15 equatorial; C16 on C17 equatorial | 3.24
3: H19-O1-C2-C3 -8°; O1-C2-C3-N4 2°; O1-C2-C12-C13 -64°; hydrogen bond O1-H···N4 2.12 Å | 3.43
4: H19-O1-C2-C3 42°; O1-C2-C3-N4 -40°; O1-C2-C12-C13 172° | 4.06
5: H19-O1-C2-C3 28°; O1-C2-C3-N4 -33°; O1-C2-C12-C13 62°; hydrogen bond O1-H···N4 2.26 Å | 4.31